Heats of reaction, computed (gas phase, 298.15 K, ±2 kJ/mol)

{"reaction": "CP(C)CC(N)C#N + methane (C) = CC(N)C#N + CP(C)C", "type": "exchange of groups with methane", "heat_of_reaction_kj_per_mol": 6.9, "gibbs_energy_of_reaction_kj_per_mol": -0.8, "log10_k": 0.1}
{"reaction": "CP(C)CC(N)C#N + chlorine (ClCl) = CP(CCl)CC(N)C#N + hydrogen chloride (Cl)", "type": "chlorination of a saturated carbon", "heat_of_reaction_kj_per_mol": -111.1, "gibbs_energy_of_reaction_kj_per_mol": -109.6, "log10_k": 19.2}